Computed enthalpies of isomers (gas phase, 298.15 K, ±3 kJ/mol):

**C7H8ClNO**

{"isomer": "COCc1cccnc1Cl", "relative_enthalpy_kj_per_mol": 64}
{"isomer": "NCOc1cccc(Cl)c1", "relative_enthalpy_kj_per_mol": 27}
{"isomer": "OCc1cccnc1CCl", "relative_enthalpy_kj_per_mol": 26}
{"isomer": "Nc1cccc(OCCl)c1", "relative_enthalpy_kj_per_mol": 24}
{"isomer": "OCCc1cccnc1Cl", "relative_enthalpy_kj_per_mol": 20}
{"isomer": "OCCc1ncccc1Cl", "relative_enthalpy_kj_per_mol": 15}
{"isomer": "OCNc1cccc(Cl)c1", "relative_enthalpy_kj_per_mol": 14}
{"isomer": "Oc1cccc(NCCl)c1", "relative_enthalpy_kj_per_mol": 0}

**C9H10BN5O4**

{"isomer": "OB(OCO[C@@H]1CNc2ocnc21)c1ncncn1", "relative_enthalpy_kj_per_mol": 70}
{"isomer": "NCn1nccc1OC(=O)c1cnnc(B(O)O)c1", "relative_enthalpy_kj_per_mol": 0}